## Conformers of carboxymethylcyclobutane (O=C(O)CC1CCC1), calculated (isolated molecules, atoms numbered as in the SMILES, hydrogens last, ±0.4 kJ/mol)

| conformer | shape | ΔE (kJ/mol) |
| --- | --- | --- |
| 1 | O1-C2-O3-H9 0°; O1-C2-C4-C5 3°; C2-C4-C5-C6 69° | 0.0 |
| 2 | O1-C2-O3-H9 0°; O1-C2-C4-C5 -110°; C2-C4-C5-C6 62° | 2.2 |
| 3 | O1-C2-O3-H9 0°; O1-C2-C4-C5 -5°; C2-C4-C5-C6 -74° | 3.1 |
| 4 | O1-C2-O3-H9 0°; O1-C2-C4-C5 -1°; C2-C4-C5-C6 -54° | 4.6 |
| 5 | O1-C2-O3-H9 0°; O1-C2-C4-C5 102°; C2-C4-C5-C6 -69° | 4.6 |

18
O=C(O)CC1CCC1 conformer 1, 0.0 kJ/mol
O -2.020 1.017 -1.350
C -1.063 1.682 -1.051
O -0.842 2.908 -1.575
C 0.016 1.290 -0.081
C -0.171 -0.105 0.466
C 0.029 -1.311 -0.476
C 0.687 -2.060 0.704
C 0.937 -0.689 1.369
H -1.576 3.077 -2.179
H 0.028 2.036 0.716
H 0.975 1.381 -0.596
H -1.140 -0.186 0.959
H 0.763 -1.076 -1.249
H -0.854 -1.740 -0.941
H 1.549 -2.688 0.493
H -0.048 -2.639 1.260
H 1.913 -0.291 1.086
H 0.818 -0.605 2.447

18
O=C(O)CC1CCC1 conformer 2, 2.2 kJ/mol
O 0.901 2.071 -2.047
C 0.159 1.965 -1.106
O -1.117 2.412 -1.141
C 0.486 1.309 0.203
C -0.269 -0.001 0.359
C 0.001 -1.138 -0.652
C -0.128 -2.137 0.519
C 0.164 -0.967 1.483
H -1.244 2.787 -2.021
H 0.226 1.988 1.016
H 1.559 1.129 0.218
H -1.341 0.191 0.422
H 1.027 -1.088 -1.019
H -0.675 -1.241 -1.499
H 0.544 -2.991 0.536
H -1.153 -2.487 0.627
H 1.233 -0.874 1.674
H -0.373 -0.926 2.428

18
O=C(O)CC1CCC1 conformer 3, 3.1 kJ/mol
O 0.770 -2.358 0.996
C 0.818 -2.011 -0.155
O 0.971 -2.891 -1.170
C 0.731 -0.597 -0.656
C 0.443 0.396 0.450
C -1.020 0.341 0.951
C -1.357 1.519 0.008
C 0.156 1.817 -0.095
H 1.031 -3.763 -0.762
H -0.037 -0.563 -1.433
H 1.675 -0.370 -1.156
H 1.208 0.318 1.219
H -1.092 0.628 1.998
H -1.554 -0.597 0.809
H -1.771 1.179 -0.940
H -1.995 2.307 0.401
H 0.463 2.584 0.613
H 0.559 2.062 -1.077

18
O=C(O)CC1CCC1 conformer 4, 4.6 kJ/mol
O -1.292 -0.706 -1.580
C -1.778 0.149 -0.887
O -3.033 0.609 -1.093
C -1.144 0.849 0.284
C 0.265 0.420 0.636
C 0.609 -1.064 0.903
C 1.999 -0.792 0.284
C 1.398 0.448 -0.416
H -3.375 0.121 -1.853
H -1.816 0.706 1.134
H -1.178 1.918 0.063
H 0.580 1.009 1.501
H 0.565 -1.412 1.933
H 0.023 -1.722 0.266
H 2.430 -1.566 -0.345
H 2.722 -0.506 1.046
H 1.020 0.191 -1.402
H 2.005 1.349 -0.475